Conformers, computed (gas phase, atoms numbered as in the SMILES, hydrogens last, ±0.1 kcal/mol)

**C=C(CO/C=C/CC)SC**

{"conformer": "1", "shape": "C1-C2-C3-O4 8°; C2-C3-O4-C5 179°; C3-O4-C5-C6 1°; C5-C6-C7-C8 -117°; C1-C2-S9-C10 -120°", "energy_above_the_lowest_kcal_per_mol": 0.00}
{"conformer": "2", "shape": "C1-C2-C3-O4 -8°; C2-C3-O4-C5 -179°; C3-O4-C5-C6 -1°; C5-C6-C7-C8 -119°; C1-C2-S9-C10 115°", "energy_above_the_lowest_kcal_per_mol": 0.01}
{"conformer": "3", "shape": "C1-C2-C3-O4 -104°; C2-C3-O4-C5 -177°; C3-O4-C5-C6 -1°; C5-C6-C7-C8 -120°; C1-C2-S9-C10 147°", "energy_above_the_lowest_kcal_per_mol": 0.06}
{"conformer": "4", "shape": "C1-C2-C3-O4 104°; C2-C3-O4-C5 178°; C3-O4-C5-C6 0°; C5-C6-C7-C8 -116°; C1-C2-S9-C10 -146°", "energy_above_the_lowest_kcal_per_mol": 0.07}
{"conformer": "5", "shape": "C1-C2-C3-O4 -7°; C2-C3-O4-C5 -80°; C3-O4-C5-C6 6°; C5-C6-C7-C8 118°; C1-C2-S9-C10 -136°", "energy_above_the_lowest_kcal_per_mol": 0.18}

**C=C(CO/C=C/CC)c1ccc([N+](=O)[O-])cc1**

{"conformer": "1", "shape": "C1-C2-C3-O4 -128°; C2-C3-O4-C5 -174°; C3-O4-C5-C6 -1°; C5-C6-C7-C8 119°; C1-C2-C9-C10 -152°", "energy_above_the_lowest_kcal_per_mol": 0.00}
{"conformer": "2", "shape": "C1-C2-C3-O4 -103°; C2-C3-O4-C5 -178°; C3-O4-C5-C6 -1°; C5-C6-C7-C8 -120°; C1-C2-C9-C10 -29°", "energy_above_the_lowest_kcal_per_mol": 0.06}
{"conformer": "3", "shape": "C1-C2-C3-O4 144°; C2-C3-O4-C5 -68°; C3-O4-C5-C6 -4°; C5-C6-C7-C8 -118°; C1-C2-C9-C10 -35°", "energy_above_the_lowest_kcal_per_mol": 0.12}
{"conformer": "4", "shape": "C1-C2-C3-O4 -142°; C2-C3-O4-C5 71°; C3-O4-C5-C6 2°; C5-C6-C7-C8 -117°; C1-C2-C9-C10 -147°", "energy_above_the_lowest_kcal_per_mol": 0.32}
{"conformer": "5", "shape": "C1-C2-C3-O4 6°; C2-C3-O4-C5 180°; C3-O4-C5-C6 1°; C5-C6-C7-C8 118°; C1-C2-C9-C10 146°", "energy_above_the_lowest_kcal_per_mol": 0.37}

**C=C(CO/C=C\CC)c1ccc([N+](=O)[O-])cc1**

{"conformer": "1", "shape": "C1-C2-C3-O4 -136°; C2-C3-O4-C5 63°; C3-O4-C5-C6 -146°; C5-C6-C7-C8 118°; C1-C2-C9-C10 -152°", "energy_above_the_lowest_kcal_per_mol": 0.00}
{"conformer": "2", "shape": "C1-C2-C3-O4 -135°; C2-C3-O4-C5 64°; C3-O4-C5-C6 -145°; C5-C6-C7-C8 -108°; C1-C2-C9-C10 -149°", "energy_above_the_lowest_kcal_per_mol": 1.04}
{"conformer": "3", "shape": "C1-C2-C3-O4 -104°; C2-C3-O4-C5 -171°; C3-O4-C5-C6 157°; C5-C6-C7-C8 -114°; C1-C2-C9-C10 -28°", "energy_above_the_lowest_kcal_per_mol": 1.93}
{"conformer": "4", "shape": "C1-C2-C3-O4 131°; C2-C3-O4-C5 173°; C3-O4-C5-C6 -152°; C5-C6-C7-C8 -109°; C1-C2-C9-C10 151°", "energy_above_the_lowest_kcal_per_mol": 2.02}
{"conformer": "5", "shape": "C1-C2-C3-O4 -129°; C2-C3-O4-C5 -172°; C3-O4-C5-C6 157°; C5-C6-C7-C8 114°; C1-C2-C9-C10 25°", "energy_above_the_lowest_kcal_per_mol": 2.04}

**C=C(CO/C=C\CCO)B(O)O**

{"conformer": "1", "shape": "C1-C2-C3-O4 -124°; C2-C3-O4-C5 -177°; C3-O4-C5-C6 143°; C5-C6-C7-C8 -91°; C6-C7-C8-O9 55°; hydrogen bond O12-H···O9 1.87 Å", "energy_above_the_lowest_kcal_per_mol": 0.00}
{"conformer": "2", "shape": "C1-C2-C3-O4 -135°; C2-C3-O4-C5 -174°; C3-O4-C5-C6 -168°; C5-C6-C7-C8 -97°; C6-C7-C8-O9 -177°", "energy_above_the_lowest_kcal_per_mol": 3.55}
{"conformer": "3", "shape": "C1-C2-C3-O4 -124°; C2-C3-O4-C5 -152°; C3-O4-C5-C6 168°; C5-C6-C7-C8 -98°; C6-C7-C8-O9 67°", "energy_above_the_lowest_kcal_per_mol": 3.67}

**C=C(CO/C=C\CCO)C1CCC1**

{"conformer": "1", "shape": "C1-C2-C3-O4 -130°; C2-C3-O4-C5 -175°; C3-O4-C5-C6 180°; C5-C6-C7-C8 -82°; C6-C7-C8-O9 70°", "energy_above_the_lowest_kcal_per_mol": 0.00}
{"conformer": "2", "shape": "C1-C2-C3-O4 -128°; C2-C3-O4-C5 175°; C3-O4-C5-C6 160°; C5-C6-C7-C8 77°; C6-C7-C8-O9 -76°", "energy_above_the_lowest_kcal_per_mol": 0.64}
{"conformer": "3", "shape": "C1-C2-C3-O4 134°; C2-C3-O4-C5 -175°; C3-O4-C5-C6 -174°; C5-C6-C7-C8 86°; C6-C7-C8-O9 -69°", "energy_above_the_lowest_kcal_per_mol": 1.16}
{"conformer": "4", "shape": "C1-C2-C3-O4 -10°; C2-C3-O4-C5 -75°; C3-O4-C5-C6 171°; C5-C6-C7-C8 83°; C6-C7-C8-O9 -71°", "energy_above_the_lowest_kcal_per_mol": 1.80}
{"conformer": "5", "shape": "C1-C2-C3-O4 -125°; C2-C3-O4-C5 -173°; C3-O4-C5-C6 -171°; C5-C6-C7-C8 -4°; C6-C7-C8-O9 69°", "energy_above_the_lowest_kcal_per_mol": 2.15}

**C=C(CO/C=C/CCO)[C@H]1CO1**

{"conformer": "1", "shape": "C1-C2-C3-O4 -124°; C2-C3-O4-C5 -178°; C3-O4-C5-C6 -1°; C5-C6-C7-C8 107°; C6-C7-C8-O9 -63°", "energy_above_the_lowest_kcal_per_mol": 0.00}
{"conformer": "2", "shape": "C1-C2-C3-O4 137°; C2-C3-O4-C5 -69°; C3-O4-C5-C6 -8°; C5-C6-C7-C8 -105°; C6-C7-C8-O9 -56°", "energy_above_the_lowest_kcal_per_mol": 0.50}
{"conformer": "3", "shape": "C1-C2-C3-O4 141°; C2-C3-O4-C5 -73°; C3-O4-C5-C6 -2°; C5-C6-C7-C8 -116°; C6-C7-C8-O9 -176°", "energy_above_the_lowest_kcal_per_mol": 1.12}
{"conformer": "4", "shape": "C1-C2-C3-O4 125°; C2-C3-O4-C5 178°; C3-O4-C5-C6 0°; C5-C6-C7-C8 -124°; C6-C7-C8-O9 -61°", "energy_above_the_lowest_kcal_per_mol": 1.22}
{"conformer": "5", "shape": "C1-C2-C3-O4 -124°; C2-C3-O4-C5 -177°; C3-O4-C5-C6 -3°; C5-C6-C7-C8 -115°; C6-C7-C8-O9 -175°", "energy_above_the_lowest_kcal_per_mol": 1.49}